Geometry (calculated, isolated molecules, Å, at the energy minimum):

C#CCN(O)[C@@H]1C[C@@H](OC)C1, C8H13NO2

Rotational constants (GHz): 2.747, 0.489, 0.472

24
C8H13NO2
C -4.0137 -1.3474 -1.8934
C -2.8637 -0.9920 -1.9419
C -1.4701 -0.5562 -1.9940
N -1.0982 0.1562 -0.7706
O -1.8069 1.4097 -0.8300
C 0.3119 0.5183 -0.8109
C 1.1944 -0.7008 -0.4550
C 1.1884 -0.2289 1.0004
O 2.4275 -0.3504 1.6423
C 2.3819 0.1716 2.9519
C 0.7494 1.1703 0.5130
H -5.0260 -1.6643 -1.8537
H -0.8207 -1.4264 -2.0825
H -1.3133 0.0841 -2.8692
H -2.5486 1.2627 -0.2373
H 0.5485 1.0609 -1.7317
H 0.8127 -1.6958 -0.6699
H 2.1932 -0.5877 -0.8723
H 0.4034 -0.7137 1.5880
H 3.3653 0.0339 3.3912
H 1.6381 -0.3542 3.5582
H 2.1375 1.2378 2.9455
H 1.6248 1.8007 0.3608
H -0.0159 1.7115 1.0612

C#CCN(c1ccccc1)[C@H]1CCCCOC1, C15H19NO

Rotational constants (GHz): 0.725, 0.315, 0.238

36
C15H19NO
C 0.6681 0.8693 3.8842
C 0.6147 1.1449 2.7120
C 0.5574 1.4719 1.2784
N 0.6702 0.3298 0.3986
C 1.9306 -0.0676 -0.0276
C 3.0742 0.2988 0.7022
C 4.3395 -0.0868 0.2812
C 4.5111 -0.8525 -0.8655
C 3.3850 -1.2236 -1.5896
C 2.1126 -0.8378 -1.1883
C -0.5404 -0.2371 -0.1750
C -1.6019 -0.4840 0.8943
C -2.9341 -1.0097 0.3605
C -3.7005 0.0329 -0.4531
C -3.2948 0.0814 -1.9235
O -1.9206 -0.1625 -2.1606
C -1.0273 0.5917 -1.3677
H 0.7169 0.6199 4.9149
H 1.3518 2.1839 1.0475
H -0.3831 1.9842 1.0760
H 2.9758 0.8534 1.6237
H 5.1974 0.2062 0.8707
H 5.4976 -1.1528 -1.1863
H 3.4902 -1.8110 -2.4913
H 1.2695 -1.1214 -1.7999
H -0.2744 -1.2135 -0.5797
H -1.8061 0.4378 1.4451
H -1.1846 -1.1863 1.6175
H -2.7766 -1.9099 -0.2378
H -3.5395 -1.3022 1.2190
H -4.7724 -0.1702 -0.4211
H -3.5642 1.0122 0.0121
H -3.8088 -0.7043 -2.4753
H -3.5837 1.0441 -2.3597
H -0.1677 0.8362 -1.9927
H -1.4823 1.5346 -1.0433

C#CCN(c1nnc[nH]1)[C@H]1CC[C@H](C)CN1C(=O)O, C12H17N5O2

Rotational constants (GHz): 0.574, 0.304, 0.224

36
C12H17N5O2
C -0.1426 0.2117 -4.2894
C -0.7747 0.1680 -3.2648
C -1.5468 0.1412 -2.0147
N -1.0200 -0.7306 -0.9778
C -1.3138 -2.0700 -1.1264
N -1.8804 -2.6063 -2.1772
N -2.0701 -3.9526 -1.8801
C -1.6033 -4.1505 -0.6827
N -1.0959 -2.9949 -0.1533
C 0.0960 -0.3249 -0.1484
C 1.1483 0.5225 -0.8652
C 2.0897 1.1268 0.1684
C 1.3682 2.1763 1.0300
C 1.9719 2.2444 2.4249
C -0.1300 1.8451 1.0764
N -0.3282 0.3996 1.0609
C -0.6558 -0.3194 2.1482
O -0.6802 -1.5406 2.2086
O -0.9703 0.4382 3.2201
H 0.4033 0.2235 -5.1997
H -1.6228 1.1512 -1.6119
H -2.5552 -0.2011 -2.2403
H -1.5909 -5.0922 -0.1639
H -0.8662 -2.7708 0.8085
H 0.5801 -1.2359 0.1985
H 0.6835 1.3151 -1.4515
H 1.6704 -0.1171 -1.5741
H 2.9596 1.5695 -0.3152
H 2.4636 0.3281 0.8162
H 1.4671 3.1539 0.5515
H 3.0469 2.4174 2.3731
H 1.5253 3.0444 3.0148
H 1.8108 1.3041 2.9547
H -0.6027 2.2573 1.9613
H -0.6405 2.2617 0.2082
H -1.1943 -0.1932 3.9124

C#CCN(c1nnc[nH]1)[C@H]1CC[C@@H](C)CN1C(=O)O, C12H17N5O2

Rotational constants (GHz): 0.581, 0.287, 0.246

36
C12H17N5O2
C -0.1267 -3.3882 -0.7972
C 0.7283 -2.6048 -0.4690
C 1.8162 -1.6975 -0.1050
N 1.3731 -0.5887 0.7369
C 2.3971 -0.0689 1.5167
N 3.6704 -0.3567 1.4157
N 4.3162 0.3323 2.4356
C 3.4040 1.0030 3.0801
N 2.1683 0.7914 2.5420
C 0.4223 0.3885 0.2041
C 0.4702 0.5647 -1.3111
C -0.6707 1.4817 -1.7396
C -2.0368 0.8035 -1.5166
C -2.5781 0.1829 -2.7969
C -1.9030 -0.2839 -0.4461
N -0.9636 0.1159 0.5967
C -1.3429 0.4846 1.8320
O -0.6109 0.9713 2.6825
O -2.6528 0.2750 2.0803
H -0.8808 -4.0839 -1.0711
H 2.3249 -1.3535 -1.0099
H 2.5604 -2.2442 0.4697
H 3.5826 1.6494 3.9204
H 1.2439 1.0587 2.8621
H 0.6858 1.3439 0.6562
H 0.3857 -0.3973 -1.8183
H 1.4411 0.9850 -1.5719
H -0.6106 2.4068 -1.1627
H -0.5590 1.7576 -2.7884
H -2.7460 1.5525 -1.1591
H -2.7743 0.9460 -3.5486
H -1.8571 -0.5240 -3.2124
H -3.5070 -0.3582 -2.6133
H -2.8596 -0.5064 0.0120
H -1.5303 -1.2034 -0.8956
H -2.7803 0.5650 2.9898

C#CCN(c1nnsn1)C(F)(F)F, C5H3F3N4S

Rotational constants (GHz): 1.081, 0.597, 0.454

16
C5H3F3N4S
C -0.8087 2.3387 1.5330
C 0.0241 1.5241 1.2302
C 1.0211 0.5260 0.8379
N 0.6313 -0.2494 -0.3476
C -0.3265 -1.2326 -0.1706
N -0.5237 -1.7334 1.0940
N -1.4177 -2.6675 1.0817
S -1.9641 -2.8796 -0.4585
N -1.0429 -1.7445 -1.1480
C 0.6787 0.3943 -1.6127
F 0.9640 -0.4705 -2.5759
F 1.6294 1.3238 -1.5948
F -0.4637 0.9997 -1.9426
H -1.5419 3.0578 1.8029
H 1.1669 -0.1872 1.6430
H 1.9736 1.0002 0.6280